Isomers (computed, isolated molecules, 298.15 K)

C11H11FO3 (±0.011 eV):

isomer,enthalpy above the lowest of these (eV)
O=C(/C=C/c1ccc(F)cc1)OCCO,0.000
O=C(/C=C\c1ccc(F)cc1)OCCO,0.186

C6H10N2O4 (±0.02 eV):

isomer,enthalpy above the lowest of these (eV)
CC(=O)CCC(=N)OC[N+](=O)[O-],0.000
COC(CC#N)(C[N+](=O)[O-])OC,0.761